Reaction thermochemistry (computed, gas phase, 298.15 K, from a machine-learned potential, ±3 kJ/mol):

reaction                                                                                             type                                                                  reaction enthalpy (kJ/mol)
COC(=O)COc1ccc(Cl)c(CN)c1 + hydrogen chloride, Cl = COC(=O)COc1cccc(CN)c1 + chlorine, ClCl           reverse of the chlorination of the aromatic ring                      123
COC(=O)C(Cl)Oc1cccc(CN)c1 + hydrogen chloride, Cl = COC(=O)COc1cccc(CN)c1 + chlorine, ClCl           reverse of the chlorination of a saturated carbon                     114
CCOc1cccc(CN)c1 + methyl formate, COC=O = COC(=O)COc1cccc(CN)c1 + methane, C                         reverse of the exchange of groups with methane                        -20
COC(=O)COc1cccc(CN)c1Cl + hydrogen chloride, Cl = COC(=O)COc1cccc(CN)c1 + chlorine, ClCl             reverse of the chlorination of the aromatic ring                      117
COC(=O)COc1cc(CN)ccc1[N+](=O)[O-] + water, O = COC(=O)COc1cccc(CN)c1 + nitric acid, O[N+](=O)[O-]    reverse of the nitration of the aromatic ring with nitric acid        106
COC(=O)COc1cc(CN)cc([N+](=O)[O-])c1 + water, O = COC(=O)COc1cccc(CN)c1 + nitric acid, O[N+](=O)[O-]  reverse of the nitration of the aromatic ring with nitric acid        130
NCc1cccc(OCC(=O)OCCl)c1 + hydrogen chloride, Cl = COC(=O)COc1cccc(CN)c1 + chlorine, ClCl             reverse of the chlorination of a saturated carbon                     116
methyl acetate, COC(C)=O + COc1cccc(CN)c1 = COC(=O)COc1cccc(CN)c1 + methane, C                       reverse of the exchange of groups with methane                        -4
C=COc1cc(F)ns1 = C#COc1cc(F)ns1 + hydrogen, [H][H]                                                   reverse of the hydrogenation of the C#C bond to C=C                   227
C#COc1snc(F)c1[N+](=O)[O-] + water, O = C#COc1cc(F)ns1 + nitric acid, O[N+](=O)[O-]                  reverse of the nitration of the aromatic ring with nitric acid        75
C#COc1snc(F)c1Cl + hydrogen chloride, Cl = C#COc1cc(F)ns1 + chlorine, ClCl                           reverse of the chlorination of the aromatic ring                      98
N#CCCO + formic acid, O=CO = N#CCCOC=O + water, O                                                    reverse of the hydrolysis of the C(=O)-O bond                         -10
acetonitrile, CC#N + CCOC=O = N#CCCOC=O + methane, C                                                 reverse of the exchange of groups with methane                        2
CCC#N + methyl formate, COC=O = N#CCCOC=O + methane, C                                               reverse of the exchange of groups with methane                        -13
N#CC(Cl)COC=O + hydrogen chloride, Cl = N#CCCOC=O + chlorine, ClCl                                   reverse of the chlorination of a saturated carbon                     94
NC(=O)CCOC=O = N#CCCOC=O + water, O                                                                  reverse of the addition of water to the C≡N bond                      78
N#CCCOC(=O)O + water, O = N#CCCOC=O + hydrogen peroxide, OO                                          reverse of the oxidation of the C(=O)-H group with hydrogen peroxide  340
N#CCC(Cl)OC=O + hydrogen chloride, Cl = N#CCCOC=O + chlorine, ClCl                                   reverse of the chlorination of a saturated carbon                     118